Interaction energies, calculated (isolated molecules, molecules kept rigid in the shapes that they have in contact, zero with the same shapes far apart, ±0.1 kcal/mol):

COCC(O)O and CC, C···C

| distance (Å) | energy (kcal/mol) |
| --- | --- |
| 3.29 | -1.0 |
| 3.49 | -1.9 |
| 3.69 | -2.2 |
| 3.89 | -2.0 |
| 4.09 | -1.8 |
| 4.39 | -1.3 |
| 4.69 | -1.0 |
| 5.19 | -0.5 |
| 5.69 | -0.3 |
| 6.69 | -0.1 |
| 7.69 | -0.1 |
| 9.69 | 0.0 |

BCC(=O)OC and C, B···C

| distance (Å) | energy (kcal/mol) |
| --- | --- |
| 2.73 | -1.1 |
| 2.93 | -2.1 |
| 3.13 | -2.3 |
| 3.33 | -2.2 |
| 3.53 | -1.9 |
| 3.83 | -1.4 |
| 4.13 | -1.0 |
| 4.63 | -0.6 |
| 5.13 | -0.3 |
| 6.13 | -0.1 |
| 7.13 | 0.0 |
| 9.13 | 0.0 |

[OH3+] and N#N, H···N

| distance (Å) | energy (kcal/mol) |
| --- | --- |
| 1.30 | -1.2 |
| 1.50 | -9.7 |
| 1.70 | -11.4 |
| 1.90 | -10.6 |
| 2.10 | -9.0 |
| 2.40 | -6.5 |
| 2.70 | -4.7 |
| 3.20 | -2.8 |
| 3.70 | -1.8 |
| 4.70 | -0.9 |
| 5.70 | -0.5 |
| 7.70 | -0.2 |

c1cscn1 and ClC(Cl)Cl, C···Cl

| distance (Å) | energy (kcal/mol) |
| --- | --- |
| 3.34 | -2.5 |
| 3.54 | -5.2 |
| 3.74 | -5.8 |
| 3.94 | -5.5 |
| 4.14 | -4.8 |
| 4.44 | -3.7 |
| 4.74 | -2.7 |
| 5.24 | -1.7 |
| 5.74 | -1.1 |
| 6.74 | -0.5 |
| 7.74 | -0.2 |
| 9.74 | -0.1 |

C#C and CCCC, C···C

| distance (Å) | energy (kcal/mol) |
| --- | --- |
| 3.24 | -0.6 |
| 3.44 | -1.3 |
| 3.64 | -1.5 |
| 3.84 | -1.4 |
| 4.04 | -1.2 |
| 4.34 | -0.9 |
| 4.64 | -0.7 |
| 5.14 | -0.4 |
| 5.64 | -0.2 |
| 6.64 | -0.1 |
| 7.64 | 0.0 |
| 9.64 | 0.0 |

Cc1ccccc1 and C=CC=O, C···O

| distance (Å) | energy (kcal/mol) |
| --- | --- |
| 3.03 | -2.0 |
| 3.23 | -4.0 |
| 3.43 | -4.4 |
| 3.63 | -4.2 |
| 3.83 | -3.6 |
| 4.13 | -2.8 |
| 4.43 | -2.1 |
| 4.93 | -1.3 |
| 5.43 | -0.8 |
| 6.43 | -0.3 |
| 7.43 | -0.2 |
| 9.43 | 0.0 |